## Bond dissociation enthalpies, computed (gas phase, 298.15 K, some bonds left out, ±0.02 eV)

### CSC1CC(=O)OC1=O

bond: radicals formed | bond dissociation enthalpy (eV)
C-S: methyl radical, [CH3] + O=C1CC([S])C(=O)O1 | 3.360
C-S: C[S] + O=C1[CH]CC(=O)O1 | 2.868
C-H: [CH2]SC1CC(=O)OC1=O + hydrogen atom, [H] | 4.146
C-H: CS[C]1CC(=O)OC1=O + hydrogen atom, [H] | 3.588
C-H: CSC1[CH]C(=O)OC1=O + hydrogen atom, [H] | 4.128

### ON=Cc1nccs1

N-O: hydroxyl radical, [OH] + [N]=Cc1nccs1 | 2.777
C-C: [CH]=NO + [c]1nccs1 | 4.858
O-H: [O]N=Cc1nccs1 + hydrogen atom, [H] | 3.615
C-H: ON=Cc1n[c]cs1 + hydrogen atom, [H] | 4.969
C-H: ON=Cc1nc[c]s1 + hydrogen atom, [H] | 5.131

### N#CCC(O)(C#N)CF

C-C: [C]#N + [CH2]C(O)(C#N)CF | 5.155
C-C: [CH2]C#N + N#C[C](O)CF | 2.994
C-O: N#CC[C](C#N)CF + hydroxyl radical, [OH] | 3.772
C-C: N#CC[C](O)CF + [C]#N | 4.734
C-C: N#CC[C](O)C#N + [CH2]F | 3.440
C-F: [CH2]C(O)(C#N)CC#N + fluorine atom, [F] | 4.859
C-H: N#C[CH]C(O)(C#N)CF + hydrogen atom, [H] | 4.154
O-H: N#CCC([O])(C#N)CF + hydrogen atom, [H] | 4.820
C-H: N#CCC(O)(C#N)[CH]F + hydrogen atom, [H] | 4.424